Reaction thermochemistry, calculated (gas phase, 298.15 K, from a machine-learned potential, ±0.04 eV):

| reaction | type | ΔH (eV) | Gibbs energy of reaction (eV) |
| --- | --- | --- | --- |
| CC(C)(Cc1c[nH]nn1)CC(O)C#N → CC(C)(CC=O)Cc1c[nH]nn1 + C#N | reverse of the addition of hydrogen cyanide to the carbonyl group | 0.593 | 0.075 |
| CC(C)(CC=NO)Cc1c[nH]nn1 + O → CC(C)(CC=O)Cc1c[nH]nn1 + NO | reverse of the oxime formation | 0.559 | 0.479 |
| CC(C)(CC(=O)O)Cc1c[nH]nn1 + O → CC(C)(CC=O)Cc1c[nH]nn1 + OO | reverse of the oxidation of the C(=O)-H group with hydrogen peroxide | 3.878 | 3.803 |
| CN=CCC(C)(C)Cc1c[nH]nn1 + O → CC(C)(CC=O)Cc1c[nH]nn1 + CN | reverse of the imine formation with methylamine | 0.258 | 0.191 |
| CC(C)(CC=O)Cc1nn[nH]c1[N+](=O)[O-] + O → CC(C)(CC=O)Cc1c[nH]nn1 + O[N+](=O)[O-] | reverse of the nitration of the aromatic ring with nitric acid | 1.036 | 0.949 |
| COC(O)CC(C)(C)Cc1c[nH]nn1 → CC(C)(CC=O)Cc1c[nH]nn1 + CO | reverse of the addition of methanol to the carbonyl group | 0.480 | -0.131 |
| CC(C)(Cc1c[nH]nn1)C(Cl)C=O + Cl → CC(C)(CC=O)Cc1c[nH]nn1 + ClCl | reverse of the chlorination of a saturated carbon | 1.231 | 1.194 |
| CC(C)(CCO)Cc1c[nH]nn1 → CC(C)(CC=O)Cc1c[nH]nn1 + [H][H] | reverse of the hydrogenation of the C=O bond | 0.682 | 0.260 |
| CC(CCl)(CC=O)c1cc(Cl)ccc1S(=O)(=O)Nc1ccccc1 + Cl → CC(C)(CC=O)c1cc(Cl)ccc1S(=O)(=O)Nc1ccccc1 + ClCl | reverse of the chlorination of a saturated carbon | 0.963 | 0.963 |
| CC(C)(CC=O)c1cc(Cl)ccc1S(=O)(=O)Nc1cccc(Cl)c1 + Cl → CC(C)(CC=O)c1cc(Cl)ccc1S(=O)(=O)Nc1ccccc1 + ClCl | reverse of the chlorination of the aromatic ring | 1.105 | 1.088 |
| COC(O)CC(C)(C)c1cc(Cl)ccc1S(=O)(=O)Nc1ccccc1 → CC(C)(CC=O)c1cc(Cl)ccc1S(=O)(=O)Nc1ccccc1 + CO | reverse of the addition of methanol to the carbonyl group | 0.397 | -0.185 |
| CC(C)(CC=O)c1cc(Cl)ccc1S(=O)(=O)Nc1ccccc1[N+](=O)[O-] + O → CC(C)(CC=O)c1cc(Cl)ccc1S(=O)(=O)Nc1ccccc1 + O[N+](=O)[O-] | reverse of the nitration of the aromatic ring with nitric acid | 1.061 | 0.971 |
| CC(C)(CC(=O)O)c1cc(Cl)ccc1S(=O)(=O)Nc1ccccc1 + O → CC(C)(CC=O)c1cc(Cl)ccc1S(=O)(=O)Nc1ccccc1 + OO | reverse of the oxidation of the C(=O)-H group with hydrogen peroxide | 3.719 | 3.652 |
| CC + CC(CC=O)c1cc(Cl)ccc1S(=O)(=O)Nc1ccccc1 → CC(C)(CC=O)c1cc(Cl)ccc1S(=O)(=O)Nc1ccccc1 + C | reverse of the exchange of groups with methane | 0.112 | 0.194 |
| CC(C)(CC(O)C#N)c1cc(Cl)ccc1S(=O)(=O)Nc1ccccc1 → CC(C)(CC=O)c1cc(Cl)ccc1S(=O)(=O)Nc1ccccc1 + C#N | reverse of the addition of hydrogen cyanide to the carbonyl group | 0.409 | -0.077 |
| CC(C)(CC=O)c1cc(Cl)ccc1S(=O)(=O)Nc1ccc(Cl)cc1 + Cl → CC(C)(CC=O)c1cc(Cl)ccc1S(=O)(=O)Nc1ccccc1 + ClCl | reverse of the chlorination of the aromatic ring | 1.160 | 1.146 |
| CC(C)(CCC(=O)C1NCCCO1)c1ccc(Cl)cn1 + Cl → CC(C)(CCC(=O)C1NCCCO1)c1ccccn1 + ClCl | reverse of the chlorination of the aromatic ring | 1.262 | 1.242 |
| CC(C)(CCC(=O)C1NCCCO1)c1cc([N+](=O)[O-])ccn1 + O → CC(C)(CCC(=O)C1NCCCO1)c1ccccn1 + O[N+](=O)[O-] | reverse of the nitration of the aromatic ring with nitric acid | 1.300 | 1.196 |
| CC(C)(CCC(=O)C1NC(Cl)CCO1)c1ccccn1 + Cl → CC(C)(CCC(=O)C1NCCCO1)c1ccccn1 + ClCl | reverse of the chlorination of a saturated carbon | 1.370 | 1.346 |
| CC(C)(CCC(O)(C#N)C1NCCCO1)c1ccccn1 → CC(C)(CCC(=O)C1NCCCO1)c1ccccn1 + C#N | reverse of the addition of hydrogen cyanide to the carbonyl group | 0.709 | 0.201 |
| CC(C)(CCC(=NO)C1NCCCO1)c1ccccn1 + O → CC(C)(CCC(=O)C1NCCCO1)c1ccccn1 + NO | reverse of the oxime formation | 0.511 | 0.394 |
| COC(O)(CCC(C)(C)c1ccccn1)C1NCCCO1 → CC(C)(CCC(=O)C1NCCCO1)c1ccccn1 + CO | reverse of the addition of methanol to the carbonyl group | 0.354 | -0.226 |
| CC(C)(CCC=O)c1ccccn1 + CC1NCCCO1 → CC(C)(CCC(=O)C1NCCCO1)c1ccccn1 + C | reverse of the exchange of groups with methane | -0.220 | -0.104 |
| CC(=O)C1NCCCO1 + CCC(C)(C)c1ccccn1 → CC(C)(CCC(=O)C1NCCCO1)c1ccccn1 + C | reverse of the exchange of groups with methane | -0.110 | 0.052 |
| C=O + CC1CCCC(OCCC(C)(C)NN)C1 → CC(C)(CCOC1CCCC(C=O)C1)NN + C | reverse of the exchange of groups with methane | -0.470 | -0.379 |
| CC(C)(CCOC1CC(Cl)CC(C=O)C1)NN + Cl → CC(C)(CCOC1CCCC(C=O)C1)NN + ClCl | reverse of the chlorination of a saturated carbon | 1.272 | 1.277 |
| CC(C)(CCOC1CCCC(C(O)C#N)C1)NN → CC(C)(CCOC1CCCC(C=O)C1)NN + C#N | reverse of the addition of hydrogen cyanide to the carbonyl group | 0.561 | 0.115 |
| CC(C)(CCOC1CCCC(CO)C1)NN → CC(C)(CCOC1CCCC(C=O)C1)NN + [H][H] | reverse of the hydrogenation of the C=O bond | 0.693 | 0.346 |
| CC(C)(C)NN + CCOC1CCCC(C=O)C1 → CC(C)(CCOC1CCCC(C=O)C1)NN + C | reverse of the exchange of groups with methane | -0.100 | 0.073 |
| CN=CC1CCCC(OCCC(C)(C)NN)C1 + O → CC(C)(CCOC1CCCC(C=O)C1)NN + CN | reverse of the imine formation with methylamine | 0.211 | 0.152 |
| CC(C)(CCOC1CC(C=O)CCC1Cl)NN + Cl → CC(C)(CCOC1CCCC(C=O)C1)NN + ClCl | reverse of the chlorination of a saturated carbon | 1.349 | 1.304 |
| COC(O)C1CCCC(OCCC(C)(C)NN)C1 → CC(C)(CCOC1CCCC(C=O)C1)NN + CO | reverse of the addition of methanol to the carbonyl group | 0.355 | -0.199 |
| CC(C)CCl + CC1OCC(CCO)C1F → CC(C)(CCl)C1OCC(CCO)C1F + C | reverse of the exchange of groups with methane | -0.219 | -0.067 |
| CC(C)(CCl)C1OCC(CC=O)C1F + [H][H] → CC(C)(CCl)C1OCC(CCO)C1F | reverse of the loss of hydrogen from the alcohol | -0.776 | -0.385 |
| C=CC1COC(C(C)(C)CCl)C1F + O → CC(C)(CCl)C1OCC(CCO)C1F | reverse of the loss of water | -0.404 | 0.087 |
| CC(C)(CCl)C1OC(Cl)C(CCO)C1F + Cl → CC(C)(CCl)C1OCC(CCO)C1F + ClCl | reverse of the chlorination of a saturated carbon | 1.374 | 1.336 |
| CC(C)(CCl)C1OCC(C(Cl)CO)C1F + Cl → CC(C)(CCl)C1OCC(CCO)C1F + ClCl | reverse of the chlorination of a saturated carbon | 1.321 | 1.272 |
| CC(C)(C)C1OCC(CCO)C1F + CCl → CC(C)(CCl)C1OCC(CCO)C1F + C | reverse of the exchange of groups with methane | -0.189 | -0.132 |
| CC(C)(CO)C1OCC(CCO)C1F + Cl → CC(C)(CCl)C1OCC(CCO)C1F + O | reverse of the exchange of chlorine for hydroxyl | -0.314 | -0.321 |
| CC(C)(c1nc(C(F)(F)F)ns1)C(Cl)NN + Cl → CC(C)(CNN)c1nc(C(F)(F)F)ns1 + ClCl | reverse of the chlorination of a saturated carbon | 1.502 | 1.462 |
| CC(CCl)(CNN)c1nc(C(F)(F)F)ns1 + Cl → CC(C)(CNN)c1nc(C(F)(F)F)ns1 + ClCl | reverse of the chlorination of a saturated carbon | 1.097 | 1.085 |
| Cc1nsc(C(C)(C)CNN)n1 + FC(F)F → CC(C)(CNN)c1nc(C(F)(F)F)ns1 + C | reverse of the exchange of groups with methane | 0.031 | 0.146 |